Computed bond dissociation enthalpy by substituent (isolated molecules, 298.15 K, machine-learned potential, ±0.02 eV):

substituent	molecule	product	bond dissociation enthalpy (eV)
ethynyl	C#CCC(O)CC(C)C	C#C[CH]C(O)CC(C)C + [H]	3.939
cyano	CC(C)CC(O)CC#N	CC(C)CC(O)[CH]C#N + [H]	4.125
mercapto	CC(C)CC(O)CS	CC(C)CC(O)[CH]S + [H]	4.180
methoxy	COCC(O)CC(C)C	CO[CH]C(O)CC(C)C + [H]	4.182
tert-butyl	CC(C)CC(O)CC(C)(C)C	CC(C)CC(O)[CH]C(C)(C)C + [H]	4.265
aminomethyl	CC(C)CC(O)CCN	CC(C)CC(O)[CH]CN + [H]	4.315
chloro	CC(C)CC(O)CCl	CC(C)CC(O)[CH]Cl + [H]	4.326
methylsulfonyl	CC(C)CC(O)CS(C)(=O)=O	CC(C)CC(O)[CH]S(C)(=O)=O + [H]	4.403

substituent	molecule	product	bond dissociation enthalpy (eV)
vinyl	C=CCN(C=O)CF	C=C[CH]N(C=O)CF + [H]	3.709
4-methylphenyl	Cc1ccc(CN(C=O)CF)cc1	Cc1ccc([CH]N(C=O)CF)cc1 + [H]	3.811
phenyl	O=CN(CF)Cc1ccccc1	O=CN([CH]c1ccccc1)CF + [H]	3.817
trimethylsilyl	C[Si](C)(C)CN(C=O)CF	C[Si](C)(C)[CH]N(C=O)CF + [H]	3.918
hydroxy	O=CN(CO)CF	O=CN([CH]O)CF + [H]	4.086
H	CN(C=O)CF	[CH2]N(C=O)CF + [H]	4.141